Proton affinities, calculated (isolated molecules, 298.15 K, from a machine-learned potential, ±0.6 kcal/mol):

CC(=O)Nc1cc(C(C)C)ccn1

ion formed,atom,proton affinity (kcal/mol)
CC(=[OH+])Nc1cc(C(C)C)ccn1,O,226.8

CC(=O)Nc1cc(C(F)(F)F)ccn1

ion formed,atom,proton affinity (kcal/mol)
CC(=O)Nc1cc(C(F)(F)F)cc[nH+]1,N,222.1
CC(=[OH+])Nc1cc(C(F)(F)F)ccn1,O,216.6

CC(=O)Nc1cc(CO)ccn1

ion formed,atom,proton affinity (kcal/mol)
CC(=O)Nc1cc(CO)cc[nH+]1,N,233.8
CC(=[OH+])Nc1cc(CO)ccn1,O,227.0
CC(=O)Nc1cc(C[OH2+])ccn1,O,188.2

CC(=O)Nc1cc(Cc2ccccc2)ccn1

ion formed,atom,proton affinity (kcal/mol)
CC(=O)Nc1cc(Cc2ccccc2)cc[nH+]1,N,235.0
CC(=[OH+])Nc1cc(Cc2ccccc2)ccn1,O,228.1

CC(=O)Nc1cc(N)ccn1

ion formed,atom,proton affinity (kcal/mol)
CC(=O)Nc1cc([NH3+])ccn1,N,205.1

CC(=O)Nc1cc(S)ccn1

ion formed,atom,proton affinity (kcal/mol)
CC(=O)Nc1cc(S)cc[nH+]1,N,230.2
CC(=[OH+])Nc1cc(S)ccn1,O,223.4
CC(=O)Nc1cc([SH2+])ccn1,S,184.6

CC(=O)Nc1cc([N+](=O)[O-])ccn1

ion formed,atom,proton affinity (kcal/mol)
CC(=[OH+])Nc1cc([N+](=O)[O-])ccn1,O,213.6

CC(=O)Nc1ccnc(Br)c1

ion formed,atom,proton affinity (kcal/mol)
CC(=O)Nc1cc[nH+]c(Br)c1,N,224.8
CC(=[OH+])Nc1ccnc(Br)c1,O,201.7

CC(=O)Nc1ccnc(C(C)=O)c1

ion formed,atom,proton affinity (kcal/mol)
CC(=O)Nc1cc[nH+]c(C(C)=O)c1,N,229.7
CC(=O)Nc1ccnc(C(C)=[OH+])c1,O,213.8
CC(=O)c1cc(NC(C)=[OH+])ccn1,O,203.5

CC(=O)Nc1ccnc(C(F)(F)F)c1

ion formed,atom,proton affinity (kcal/mol)
CC(=O)Nc1cc[nH+]c(C(F)(F)F)c1,N,220.6
CC(=[OH+])Nc1ccnc(C(F)(F)F)c1,O,198.7

CC(=O)Nc1ccnc(C(N)=O)c1

ion formed,atom,proton affinity (kcal/mol)
CC(=O)Nc1cc[nH+]c(C(N)=O)c1,N,227.4
CC(=O)Nc1ccnc(C(N)=[OH+])c1,O,219.2
CC(=[OH+])Nc1ccnc(C(N)=O)c1,O,204.5